Reaction enthalpies from bond strengths (calculated, gas phase, 298.15 K, bond dissociation enthalpies in kcal/mol, ±0.5 kcal/mol):

NCC=CC(N)C=O + chloromethane (CCl) → methylamine (CN) + NC(C=O)C=CCCl
Broken: N-C in NCC=CC(N)C=O 71.2, C-Cl in chloromethane (CCl) 83.6
Formed: N-C in methylamine (CN) 84.2, C-Cl in NC(C=O)C=CCCl 69.4
ΔH = 154.8 - 153.6 = 1.2 kcal/mol

N#Cc1ccccc1S + ammonia (N) → NS + benzonitrile (N#Cc1ccccc1)
Broken: S-C in N#Cc1ccccc1S 90.0, N-H in ammonia (N) 107.2
Formed: S-N in NS 66.6, C-H in benzonitrile (N#Cc1ccccc1) 114.5
ΔH = 197.2 - 181.1 = 16.1 kcal/mol